Calculated acidities (gas phase, 298.15 K, from a machine-learned potential, ±0.5 kcal/mol):

CC(=O)CCBOC(C)=O

ion formed             atom  deprotonation enthalpy (kcal/mol)
[CH2-]C(=O)OBCCC(C)=O  C     353.6

CC(=O)NBCCF

ion formed        atom  deprotonation enthalpy (kcal/mol)
CC(=O)[N-]BCCF    N     351.1
[CH2-]C(=O)NBCCF  C     362.5

CC(=O)NBCNC(C)=O

ion formed             atom  deprotonation enthalpy (kcal/mol)
CC(=O)[N-]BCNC(C)=O    N     348.9
[CH2-]C(=O)NBCNC(C)=O  C     350.0
[CH2-]C(=O)NCBNC(C)=O  C     367.1

CC(C)(C)BCC(=O)O

ion formed            atom  deprotonation enthalpy (kcal/mol)
CC(C)(C)B[CH-]C(=O)O  C     334.6
CC(C)(C)BCC(=O)[O-]   O     340.0